**Calculated effects of one substituent (isolated molecules, 298.15 K, ±3 kJ/mol)**

**Bond dissociation enthalpy**

{"substituent": "methylthio", "molecule": "CCC(C)CSC", "product": "CCC(C)[CH]SC + [H]", "bond_dissociation_enthalpy_kj_per_mol": 387}
{"substituent": "nitro", "molecule": "CCC(C)C[N+](=O)[O-]", "product": "CCC(C)[CH][N+](=O)[O-] + [H]", "bond_dissociation_enthalpy_kj_per_mol": 405}
{"substituent": "acetoxy", "molecule": "CCC(C)COC(C)=O", "product": "CCC(C)[CH]OC(C)=O + [H]", "bond_dissociation_enthalpy_kj_per_mol": 411}
{"substituent": "bromo", "molecule": "CCC(C)CBr", "product": "CCC(C)[CH]Br + [H]", "bond_dissociation_enthalpy_kj_per_mol": 414}
{"substituent": "H", "molecule": "CCC(C)C", "product": "[CH2]C(C)CC + [H]", "bond_dissociation_enthalpy_kj_per_mol": 425}

{"substituent": "dimethylamino", "molecule": "CN(C)CNC(=O)c1cccc(C(F)(F)F)c1", "product": "CN(C)CNC(=O)c1[c]ccc(C(F)(F)F)c1 + [H]", "bond_dissociation_enthalpy_kj_per_mol": 466}
{"substituent": "amino", "molecule": "NCNC(=O)c1cccc(C(F)(F)F)c1", "product": "NCNC(=O)c1[c]ccc(C(F)(F)F)c1 + [H]", "bond_dissociation_enthalpy_kj_per_mol": 467}
{"substituent": "ethynyl", "molecule": "C#CCNC(=O)c1cccc(C(F)(F)F)c1", "product": "C#CCNC(=O)c1[c]ccc(C(F)(F)F)c1 + [H]", "bond_dissociation_enthalpy_kj_per_mol": 467}
{"substituent": "carboxy", "molecule": "O=C(O)CNC(=O)c1cccc(C(F)(F)F)c1", "product": "O=C(O)CNC(=O)c1[c]ccc(C(F)(F)F)c1 + [H]", "bond_dissociation_enthalpy_kj_per_mol": 468}
{"substituent": "acetyl", "molecule": "CC(=O)CNC(=O)c1cccc(C(F)(F)F)c1", "product": "CC(=O)CNC(=O)c1[c]ccc(C(F)(F)F)c1 + [H]", "bond_dissociation_enthalpy_kj_per_mol": 468}

**Condensation of the acid with methylamine with CN**

{"substituent": "trifluoromethyl", "molecule": "O=C(O)N(c1ccc(F)cc1)C(F)(F)F", "product": "CNC(=O)N(c1ccc(F)cc1)C(F)(F)F + O", "reaction_enthalpy_kj_per_mol": -32}
{"substituent": "2-hydroxyethyl", "molecule": "O=C(O)N(CCO)c1ccc(F)cc1", "product": "CNC(=O)N(CCO)c1ccc(F)cc1 + O", "reaction_enthalpy_kj_per_mol": -29}
{"substituent": "cyclopropyl", "molecule": "O=C(O)N(c1ccc(F)cc1)C1CC1", "product": "CNC(=O)N(c1ccc(F)cc1)C1CC1 + O", "reaction_enthalpy_kj_per_mol": -24}
{"substituent": "oxiranyl", "molecule": "O=C(O)N(c1ccc(F)cc1)C1CO1", "product": "CNC(=O)N(c1ccc(F)cc1)C1CO1 + O", "reaction_enthalpy_kj_per_mol": -23}
{"substituent": "H", "molecule": "O=C(O)Nc1ccc(F)cc1", "product": "CNC(=O)Nc1ccc(F)cc1 + O", "reaction_enthalpy_kj_per_mol": -14}